**Conformers, computed (isolated molecules, atoms numbered as in the SMILES, hydrogens last, machine-learned potential, ±0.1 kcal/mol)**

C[Si](C)(C)[C@H]1CCC[C@H]1SC[C@@H]1COC[C@@H](O)C[C@H]1F

conformer	shape	energy above the lowest (kcal/mol)
1	C1-Si2-C5-C6 -166°; C8-C9-S10-C11 -71°; C9-S10-C11-C12 -95°; S10-C11-C12-C13 64°; C15-C16-O17-H46 -64°	0.00
2	C1-Si2-C5-C6 44°; C8-C9-S10-C11 -174°; C9-S10-C11-C12 95°; S10-C11-C12-C13 -61°; C15-C16-O17-H46 124°	0.06
3	C1-Si2-C5-C6 -44°; C8-C9-S10-C11 -59°; C9-S10-C11-C12 -55°; S10-C11-C12-C13 -61°; C15-C16-O17-H46 -59°	0.28
4	C1-Si2-C5-C6 76°; C8-C9-S10-C11 -61°; C9-S10-C11-C12 -55°; S10-C11-C12-C13 -52°; C15-C16-O17-H46 74°	0.29
5	C1-Si2-C5-C6 71°; C8-C9-S10-C11 50°; C9-S10-C11-C12 -157°; S10-C11-C12-C13 -62°; C15-C16-O17-H46 60°	1.09

C[Si](C)(C)[C@H]1CCC[C@H]1SC[C@@H]1COC[C@@H](O)C[C@@H]1F

conformer	shape	energy above the lowest (kcal/mol)
1	C1-Si2-C5-C6 82°; C8-C9-S10-C11 -102°; C9-S10-C11-C12 67°; S10-C11-C12-C13 -167°; C15-C16-O17-H46 -68°	0.00
2	C1-Si2-C5-C6 -76°; C8-C9-S10-C11 -170°; C9-S10-C11-C12 179°; S10-C11-C12-C13 -76°; C15-C16-O17-H46 -60°	0.29
3	C1-Si2-C5-C6 76°; C8-C9-S10-C11 -68°; C9-S10-C11-C12 -100°; S10-C11-C12-C13 -166°; C15-C16-O17-H46 -71°	0.37
4	C1-Si2-C5-C6 -78°; C8-C9-S10-C11 -170°; C9-S10-C11-C12 173°; S10-C11-C12-C13 -164°; C15-C16-O17-H46 -69°	0.47
5	C1-Si2-C5-C6 -171°; C8-C9-S10-C11 51°; C9-S10-C11-C12 -170°; S10-C11-C12-C13 -70°; C15-C16-O17-H46 -69°	1.96

C[Si](C)(C)[C@H]1CCC[C@@H]1SC[C@H]1COC[C@H](O)C[C@H]1F

conformer	shape	energy above the lowest (kcal/mol)
1	C1-Si2-C5-C6 -173°; C8-C9-S10-C11 66°; C9-S10-C11-C12 72°; S10-C11-C12-C13 67°; C15-C16-O17-H46 -39°; hydrogen bond O17-H···O14 2.20 Å	0.00
2	C1-Si2-C5-C6 -55°; C8-C9-S10-C11 66°; C9-S10-C11-C12 175°; S10-C11-C12-C13 70°; C15-C16-O17-H46 -39°; hydrogen bond O17-H···O14 2.19 Å	1.15
3	C1-Si2-C5-C6 173°; C8-C9-S10-C11 -58°; C9-S10-C11-C12 -143°; S10-C11-C12-C13 66°; C15-C16-O17-H46 172°	1.33
4	C1-Si2-C5-C6 -54°; C8-C9-S10-C11 174°; C9-S10-C11-C12 -180°; S10-C11-C12-C13 70°; C15-C16-O17-H46 -40°; hydrogen bond O17-H···O14 2.20 Å	1.42
5	C1-Si2-C5-C6 -74°; C8-C9-S10-C11 63°; C9-S10-C11-C12 94°; S10-C11-C12-C13 171°; C15-C16-O17-H46 168°	2.95

C[Si](C)(C)[C@H]1CCC[C@H]2CCCC[C@H]2C1

conformer	shape	energy above the lowest (kcal/mol)
1	C1-Si2-C5-C6 176°; C8 on C9 axial; C15 on C14 equatorial	0.00
2	C1-Si2-C5-C6 50°; C8 on C9 equatorial; C15 on C14 axial	0.01
3	C1-Si2-C5-C6 55°	3.49
4	C1-Si2-C5-C6 -57°	6.74

C[Si](C)(C)[C@H]1CCC[C@H]2CCCC[C@@H]2C1

conformer	shape	energy above the lowest (kcal/mol)
1	C1-Si2-C5-C6 50°; C8 on C9 equatorial; C15 on C14 equatorial	0.00
2	C1-Si2-C5-C6 -69°; C8 on C9 equatorial; C15 on C14 equatorial	0.04
3	C1-Si2-C5-C6 -42°; C8 on C9 equatorial; C15 on C14 equatorial	1.72
4	C1-Si2-C5-C6 -91°; C8 on C9 equatorial; C15 on C14 equatorial	3.96

C[Si](C)(C)[C@H]1CCC[C@@H]2CCCC[C@H]2C1

conformer	shape	energy above the lowest (kcal/mol)
1	C1-Si2-C5-C6 -58°	0.00
2	C1-Si2-C5-C6 62°	1.62
3	C1-Si2-C5-C6 -175°	1.75
4	C1-Si2-C5-C6 -56°	2.69
5	C1-Si2-C5-C6 49°	4.42